Reaction enthalpies from bond strengths, computed (isolated molecules, 298.15 K, bond dissociation enthalpies in kJ/mol, ±2 kJ/mol):

FC(F)c1ncns1 + Br → FC(F)Br + c1ncsn1
Broken: C-C in FC(F)c1ncns1 434, Br-H in Br 365
Formed: C-Br in FC(F)Br 293, C-H in c1ncsn1 472
ΔH = 799 - 765 = 34 kJ/mol